# Electron affinities of radicals (calculated, isolated molecules, 298.15 K, machine-learned potential, ±0.5 kcal/mol)

radical: anion; electron affinity (kcal/mol)
O=C([CH]S)c1ccccc1: O=C([CH-]S)c1ccccc1; 45.7
O=C(C[S])c1ccccc1: O=C(C[S-])c1ccccc1; 59.9
[NH]C(=O)c1nc(O)co1: [NH-]C(=O)c1nc(O)co1; 76.5
NC(=O)c1nc([O])co1: NC(=O)c1nc([O-])co1; 58.3
CN(C)[CH]C(=O)N(C)CCl: CN(C)[CH-]C(=O)N(C)CCl; 34.5
C=CC[N]CCc1ccccc1: C=CC[N-]CCc1ccccc1; 26.4
[O]C(=O)c1cccc2cc(C(F)(F)F)[nH]c12: O=C([O-])c1cccc2cc(C(F)(F)F)[nH]c12; 96.4
O=C(O)c1cccc2c1[N]C(C(F)(F)F)=C2: O=C(O)c1cccc2cc(C(F)(F)F)[n-]c12; 91.1
[C]#CC1COC(OS(=O)(=O)O)C1: [C-]#CC1COC(OS(=O)(=O)O)C1; 84.4
C#CC1COC(OS([O])(=O)=O)C1: C#CC1COC(OS(=O)(=O)[O-])C1; 114.2
[O]CC1CCCC([N+](=O)[O-])O1: O=[N+]([O-])C1CCCC(C[O-])O1; 52.2
C=C(COC=CC([O])=O)c1ccc(Cl)cc1: C=C(COC=CC(=O)[O-])c1ccc(Cl)cc1; 80.4
COP(=O)(OC)O[CH]C(=O)OCS(C)(=O)=O: COP(=O)(OC)O[CH-]C(=O)OCS(C)(=O)=O; 62.8
COP(=O)(OC)OCC(=O)O[CH]S(C)(=O)=O: COP(=O)(OC)OCC(=O)O[CH-]S(C)(=O)=O; 56.0
[CH2]S(=O)(=O)COC(=O)COP(=O)(OC)OC: [CH2-]S(=O)(=O)COC(=O)COP(=O)(OC)OC; 63.7
[C]#CCN(C)C(C)=O: [C-]#CCN(C)C(C)=O; 77.5
C#CCN(C)C([CH2])=O: C#CCN(C)C([CH2-])=O; 40.3
CSc1cccc(C([NH])=O)c1: CSc1cccc(C([NH-])=O)c1; 72.5